## Heats of reaction, calculated (gas phase, 298.15 K, from a machine-learned potential, ±0.6 kcal/mol)

reaction: type, ΔH (kcal/mol)
COCCCN=[N+]=[N-] + ClCl (chlorine) ⇌ COCCC(Cl)N=[N+]=[N-] + Cl (hydrogen chloride): chlorination of a saturated carbon, -30.4